Conformers of CC(C)c1cccc2cc3c(c(CCO)c12)NCN3CNC1CC1 (calculated, isolated molecules, atoms numbered as in the SMILES, hydrogens last, from a machine-learned potential, ±0.1 kcal/mol)

conformer,shape,energy above the lowest (kcal/mol)
1,C1-C2-C4-C5 32°; C11-C12-C13-C14 -90°; C12-C13-C14-O15 71°; C13-C14-O15-H40 -170°; C18-N19-C20-N21 67°; hydrogen bond N17-H···O15 2.09 Å,0.00
2,C1-C2-C4-C5 -80°; C11-C12-C13-C14 -88°; C12-C13-C14-O15 73°; C13-C14-O15-H40 -171°; C18-N19-C20-N21 67°; hydrogen bond N17-H···O15 2.05 Å,0.01
3,C1-C2-C4-C5 40°; C11-C12-C13-C14 -89°; C12-C13-C14-O15 71°; C13-C14-O15-H40 -172°; C18-N19-C20-N21 91°; hydrogen bond N17-H···O15 2.06 Å,0.01
4,C1-C2-C4-C5 80°; C11-C12-C13-C14 81°; C12-C13-C14-O15 -174°; C13-C14-O15-H40 -64°; C18-N19-C20-N21 -114°,2.47
5,C1-C2-C4-C5 87°; C11-C12-C13-C14 86°; C12-C13-C14-O15 -173°; C13-C14-O15-H40 -64°; C18-N19-C20-N21 61°,2.65